Calculated electron affinities of radicals (gas phase, 298.15 K, ±0.02 eV):

| radical | anion | electron affinity (eV) |
| --- | --- | --- |
| CSc1ccnc(C([NH])=O)n1 | CSc1ccnc(C([NH-])=O)n1 | 2.971 |